Relaxed molecules: computed positions (Å); atoms in the order of the SMILES, hydrogens last

O1: at (-1.687, -0.534, 2.001)
P2: at (-2.168, -0.055, 0.710)
O3: at (-1.947, -0.961, -0.552)
O4: at (-3.732, 0.115, 0.601)
O5: at (-1.594, 1.362, 0.302)
C6: at (-0.482, 1.935, 1.006)
C7: at (0.768, 1.864, 0.144)
C8: at (1.085, 0.454, -0.278)
C9: at (1.411, -0.517, 0.671)
C10: at (1.644, -1.833, 0.289)
C11: at (1.551, -2.199, -1.050)
C12: at (1.227, -1.242, -2.005)
C13: at (0.995, 0.077, -1.617)
H14: at (-1.024, -0.989, -0.840)
H15: at (-4.126, 0.125, 1.477)
H16: at (-0.745, 2.970, 1.213)
H17: at (-0.347, 1.403, 1.947)
H18: at (1.594, 2.287, 0.720)
H19: at (0.630, 2.487, -0.739)
H20: at (1.460, -0.250, 1.718)
H21: at (1.883, -2.574, 1.038)
H22: at (1.725, -3.224, -1.347)
H23: at (1.149, -1.517, -3.047)
H24: at (0.729, 0.818, -2.360)

Bonds of each atom but hydrogen, with their lengths:
O1: P2 1.459
P2: O1 1.459, O3 1.569, O4 1.577, O5 1.582
O3: P2 1.569, H14 0.967
O4: P2 1.577, H15 0.961
O5: P2 1.582, C6 1.435
C6: O5 1.435, C7 1.520, H16 1.088, H17 1.089
C7: C6 1.520, C8 1.506, H18 1.092, H19 1.089
C8: C7 1.506, C9 1.396, C13 1.394
C9: C8 1.396, C10 1.390, H20 1.082
C10: C9 1.390, C11 1.391, H21 1.080
C11: C10 1.391, C12 1.390, H22 1.081
C12: C11 1.390, C13 1.394, H23 1.080
C13: C8 1.394, C12 1.394, H24 1.083

Double bond: O1=P2
Aromatic bonds: C8:C9, C8:C13, C9:C10, C10:C11, C11:C12, C12:C13

SMILES: O=P(O)(O)OCCc1ccccc1


N1: at (2.520, 0.102, -3.682)
C2: at (1.868, 0.058, -2.726)
C3: at (1.058, 0.005, -1.544)
C4: at (0.718, 1.189, -0.881)
C5: at (-0.066, 1.143, 0.255)
C6: at (-0.517, -0.093, 0.745)
C7: at (-1.334, -0.196, 1.923)
O8: at (-1.655, 0.867, 2.555)
O9: at (-2.425, 0.727, 3.651)
C10: at (-0.171, -1.272, 0.076)
C11: at (0.613, -1.227, -1.064)
H12: at (1.071, 2.135, -1.266)
H13: at (-0.334, 2.054, 0.770)
H14: at (-1.708, -1.131, 2.321)
H15: at (-0.519, -2.224, 0.454)
H16: at (0.881, -2.135, -1.584)

Bonds of each atom but hydrogen, with their lengths:
N1: C2 1.158
C2: N1 1.158, C3 1.434
C3: C2 1.434, C4 1.399, C11 1.395
C4: C3 1.399, C5 1.381, H12 1.081
C5: C4 1.381, C6 1.404, H13 1.080
C6: C5 1.404, C7 1.437, C10 1.399
C7: C6 1.437, O8 1.278, H14 1.083
O8: C7 1.278, O9 1.347
O9: O8 1.347
C10: C6 1.399, C11 1.384, H15 1.082
C11: C3 1.395, C10 1.384, H16 1.080

Double bond: C7=O8
Triple bond: N1#C2
Aromatic bonds: C3:C4, C3:C11, C4:C5, C5:C6, C6:C10, C10:C11

C7=O8 E: C6 and O9 on opposite sides

SMILES: N#Cc1ccc(/C=[O+]/[O-])cc1


C1: at (-0.954, -0.288, -2.051)
S2: at (-0.176, -1.470, -0.997)
O3: at (1.163, -1.696, -1.456)
O4: at (-1.074, -2.566, -0.805)
C5: at (-0.046, -0.560, 0.587)
N6: at (0.495, 0.743, 0.385)
C7: at (-0.352, 1.830, 0.417)
N8: at (0.287, 3.037, 0.501)
O9: at (-1.562, 1.715, 0.377)
C10: at (0.873, -1.342, 1.507)
O11: at (1.934, -0.920, 1.882)
O12: at (0.364, -2.525, 1.838)
H13: at (-1.874, 0.051, -1.584)
H14: at (-0.274, 0.537, -2.236)
H15: at (-1.158, -0.836, -2.969)
H16: at (-1.060, -0.512, 0.986)
H17: at (1.447, 0.844, 0.707)
H18: at (1.245, 3.108, 0.215)
H19: at (-0.296, 3.832, 0.316)
H20: at (1.022, -2.980, 2.380)

Bonds of each atom but hydrogen, with their lengths:
C1: S2 1.764, H13 1.086, H14 1.085, H15 1.088
S2: C1 1.764, O3 1.433, O4 1.430, C5 1.831
O3: S2 1.433
O4: S2 1.430
C5: S2 1.831, N6 1.425, C10 1.517, H16 1.091
N6: C5 1.425, C7 1.378, H17 1.010
C7: N6 1.378, N8 1.368, O9 1.216
N8: C7 1.368, H18 1.002, H19 1.003
O9: C7 1.216
C10: C5 1.517, O11 1.202, O12 1.330
O11: C10 1.202
O12: C10 1.330, H20 0.966

Double bonds: S2=O3, S2=O4, C7=O9, C10=O11

C5 [C@H]: H16, N6, C10 anticlockwise seen from S2

SMILES: CS(=O)(=O)[C@H](NC(N)=O)C(=O)O